Reaction thermochemistry, calculated (isolated molecules, 298.15 K, ±0.6 kcal/mol)

reaction	type	ΔH (kcal/mol)	Gibbs energy of reaction (kcal/mol)
CC(=O)C(=O)CC(=O)O + O (water) → CC(O)(O)C(=O)CC(=O)O	hydration of the carbonyl group	-8.0	4.7
CC(C)(C)CCN=O + ClCl (chlorine) → CC(C)(C)C(Cl)CN=O + Cl (hydrogen chloride)	chlorination of a saturated carbon	-29.4	-28.5
O=[N+]([O-])C1COO1 + ClCl (chlorine) → O=[N+]([O-])C1OOC1Cl + Cl (hydrogen chloride)	chlorination of a saturated carbon	-28.8	-28.2
CC(C)CC(O)CCO + ClCl (chlorine) → CC(C)C(Cl)C(O)CCO + Cl (hydrogen chloride)	chlorination of a saturated carbon	-30.9	-29.4
CC(C)(C)CC#CCF + ClCl (chlorine) → CC(C)(C)C(Cl)C#CCF + Cl (hydrogen chloride)	chlorination of a saturated carbon	-26.5	-25.8
CCC(N)C(=O)OCO → CCC(N)C(=O)OC=O + [H][H] (hydrogen)	loss of hydrogen from the alcohol	15.7	6.4